**Reaction thermochemistry, calculated (gas phase, 298.15 K, ±2 kJ/mol)**

{"reaction": "O=C(O)NCO + CO (methanol) → COC(=O)NCO + O (water)", "heat_of_reaction_kj_per_mol": -18.4, "gibbs_energy_of_reaction_kj_per_mol": -13.8}
{"reaction": "O=C(O)NCc1ccccc1 + O[N+](=O)[O-] (nitric acid) → O=C(O)NCc1ccc([N+](=O)[O-])cc1 + O (water)", "heat_of_reaction_kj_per_mol": -127.3, "gibbs_energy_of_reaction_kj_per_mol": -121.0}
{"reaction": "O=C(O)NCl + CN (methylamine) → CNC(=O)NCl + O (water)", "heat_of_reaction_kj_per_mol": -37.2, "gibbs_energy_of_reaction_kj_per_mol": -35.8}